## Proton affinities, calculated (gas phase, 298.15 K, machine-learned potential, ±2 kJ/mol)

### CN(C[N+](=O)[O-])C(=O)C[N+](=O)[O-]

{"ion_formed": "CN(C[N+](=O)[O-])C(=[OH+])C[N+](=O)[O-]", "atom": "O", "proton_affinity_kj_per_mol": 829}

### CN(C[N+](=O)[O-])C(=O)Cc1ccccc1

{"ion_formed": "CN(C[N+](=O)[O-])C(=[OH+])Cc1ccccc1", "atom": "O", "proton_affinity_kj_per_mol": 885}

### CN(C[SiH3])C(=O)CS(C)=O

{"ion_formed": "CN(C[SiH3])C(=[OH+])CS(C)=O", "atom": "O", "proton_affinity_kj_per_mol": 936}
{"ion_formed": "CN(C[SiH3])C(=O)CS(C)=[OH+]", "atom": "O", "proton_affinity_kj_per_mol": 921}

### CN(C[Si](C)(C)C)C(=O)CN

{"ion_formed": "CN(C[Si](C)(C)C)C(=[OH+])CN", "atom": "O", "proton_affinity_kj_per_mol": 972}
{"ion_formed": "CN(C[Si](C)(C)C)C(=O)C[NH3+]", "atom": "N", "proton_affinity_kj_per_mol": 958}

### CN(Cc1ccc(Cl)cc1)C(=O)CBr

{"ion_formed": "CN(Cc1ccc(Cl)cc1)C(=[OH+])CBr", "atom": "O", "proton_affinity_kj_per_mol": 897}

### CN(Cc1ccc(F)cc1)C(=O)CF

{"ion_formed": "CN(Cc1ccc(F)cc1)C(=[OH+])CF", "atom": "O", "proton_affinity_kj_per_mol": 899}

### CN(Cc1ccc(F)cc1)C(=O)C[SiH3]

{"ion_formed": "CN(Cc1ccc(F)cc1)C(=[OH+])C[SiH3]", "atom": "O", "proton_affinity_kj_per_mol": 918}

### CN(Cc1ccc(N)cc1)C(=O)CCl

{"ion_formed": "CN(Cc1ccc(N)cc1)C(=[OH+])CCl", "atom": "O", "proton_affinity_kj_per_mol": 923}
{"ion_formed": "CN(Cc1ccc([NH3+])cc1)C(=O)CCl", "atom": "N", "proton_affinity_kj_per_mol": 885}